## Bonds broken and formed (computed, gas phase, 298.15 K, bond dissociation enthalpies in kcal/mol, ±0.6 kcal/mol)

C=CC(CC(=O)O)SC=CCO + Cl (hydrogen chloride) → O=C(O)CCl + C=CCSC=CCO; broken C-C in C=CC(CC(=O)O)SC=CCO 68.5, Cl-H in Cl (hydrogen chloride) 103.0; formed C-Cl in O=C(O)CCl 75.9, C-H in C=CCSC=CCO 82.8; ΔH 171.5 - 158.7 = 12.8 kcal/mol